Computed bond lengths and angles of CO[C@@H]1C[C@H]2CCCCC[C@@]2(N)[C@H](C(=O)Cc2nnno2)C1 (isolated molecules, atoms numbered as in the SMILES, hydrogens last)

| bond | length (Å) |
| --- | --- |
| C1-O2 | 1.412 |
| O2-C3 | 1.421 |
| C3-C4 | 1.523 |
| C4-C5 | 1.532 |
| C5-C6 | 1.530 |
| C6-C7 | 1.530 |
| C7-C8 | 1.527 |
| C8-C9 | 1.537 |
| C9-C10 | 1.531 |
| C10-C11 | 1.542 |
| C11-N12 | 1.464 |
| C11-C13 | 1.546 |
| C13-C14 | 1.520 |
| C14=O15 | 1.207 |
| C14-C16 | 1.542 |
| C16-C17 | 1.480 |
| C17:N18 | 1.298 |
| N18:N19 | 1.375 |
| N19:N20 | 1.248 |
| N20:O21 | 1.423 |
| C13-C22 | 1.538 |
| C22-C3 | 1.518 |
| C11-C5 | 1.552 |
| O21:C17 | 1.321 |

| angle | value (degrees) |
| --- | --- |
| C1-O2-C3 | 114.7 |
| O2-C3-C4 | 112.8 |
| O2-C3-C22 | 105.2 |
| C4-C3-C22 | 110.6 |
| C3-C4-C5 | 112.6 |
| C4-C5-C6 | 110.7 |
| C4-C5-C11 | 112.0 |
| C6-C5-C11 | 115.1 |
| C5-C6-C7 | 117.6 |
| C6-C7-C8 | 113.2 |
| C7-C8-C9 | 116.0 |
| C8-C9-C10 | 117.5 |
| C9-C10-C11 | 117.7 |
| C10-C11-N12 | 107.6 |